Calculated geometry and vibrations (gas phase, Å, at the energy minimum)

C=C[C@@H](C=O)OC/C=C\OC(C)=O, C9H12O4

Frequencies (harmonic, cm-1): 31, 37, 60, 64, 93, 106, 117, 143, 163, 208, 255, 272, 310, 362, 406, 413, 476, 542, 586, 599, 611, 644, 657, 789, 908, 921, 947, 955, 969, 992, 1014, 1015, 1044, 1057, 1075, 1076, 1119, 1156, 1174, 1249, 1251, 1298, 1308, 1322, 1346, 1378, 1399, 1412, 1429, 1454, 1482, 1488, 1509, 1684, 1714, 1778, 1826, 2938, 3030, 3039, 3063, 3122, 3138, 3154, 3177, 3184, 3201, 3235, 3247
Zero-point energy: 5.407 eV
Entropy at 298.15 K (vibrations below 60 cm^-1 counted as 60): 506.4 J/(mol K)
Rotational constants (GHz): 1.135, 0.520, 0.418

25
C=C[C@@H](C=O)OC/C=C\OC(C)=O
H -1.0892 0.3590 -0.0699
O 0.7476 -1.6608 -0.4881
O -0.7929 0.5396 1.9771
H 3.0569 -1.4787 -1.6863
H 2.3698 -1.5445 -3.3288
O 0.3670 -2.8508 -2.3715
C 2.1833 -1.2639 -2.2989
H -2.5567 2.1403 1.4117
C 0.6016 1.5994 0.3314
O 1.0549 1.6159 -0.7868
C -1.6665 3.3326 -0.0784
H 0.9556 -0.5466 1.6879
C 1.0117 -2.0319 -1.7808
H -1.6035 -2.2653 1.7582
H 1.1689 1.9910 1.1952
C -0.7864 1.0988 0.6782
H 1.9763 -0.1981 -2.2173
C -0.3412 -2.2384 0.1232
H -2.4108 4.1122 -0.0180
C -1.7514 2.2537 0.6968
C -0.7324 -1.8018 1.3183
H -0.0119 -0.9096 3.1218
H -0.8680 3.4606 -0.7964
H -0.8199 -3.0258 -0.4377
C -0.0627 -0.6868 2.0591

C=C[C@@H](C=O)OC/C=C/c1cccs1, C11H12O2S

Frequencies (harmonic, cm-1): 22, 28, 32, 62, 83, 99, 103, 162, 206, 246, 284, 308, 342, 357, 417, 471, 485, 550, 578, 596, 640, 695, 711, 732, 766, 818, 826, 856, 872, 916, 955, 961, 984, 986, 1003, 1015, 1062, 1095, 1099, 1107, 1137, 1191, 1230, 1246, 1282, 1311, 1314, 1326, 1330, 1346, 1383, 1396, 1409, 1465, 1474, 1500, 1563, 1694, 1699, 1787, 2956, 2980, 3032, 3103, 3139, 3141, 3147, 3171, 3208, 3228, 3237, 3256
Zero-point energy: 5.531 eV
Entropy at 298.15 K (vibrations below 60 cm^-1 counted as 60): 511.0 J/(mol K)
Rotational constants (GHz): 1.191, 0.259, 0.251

26
C=C[C@@H](C=O)OC/C=C/c1cccs1
H -5.4176 -0.1612 0.2483
H 3.4259 -0.4441 -1.9713
C -2.1748 0.6175 0.5748
S -2.5004 0.4615 2.2612
C 2.3235 -0.7116 -0.0877
C 2.4628 -0.7441 -1.5760
H 0.5172 -1.4249 -1.9960
C 1.5547 1.5298 0.1423
O 3.7917 -2.6087 0.1115
H 1.4416 1.6171 -0.9417
H 0.2178 1.1326 1.8516
H 3.5672 -1.3061 1.6386
H 1.3198 -1.0634 0.1905
H 1.6111 -1.1477 -3.4606
C -0.8639 0.9530 0.0504
H -4.8016 -0.1293 2.8015
O 2.5632 0.5738 0.4623
H -3.3207 0.4198 -1.2394
H -0.8051 1.0070 -1.0327
C -4.4377 0.0604 0.6405
H 1.9394 2.4721 0.5284
C 3.3178 -1.6214 0.6112
C -3.3083 0.3731 -0.1605
C -4.1434 0.0715 1.9736
C 1.4787 -1.1196 -2.3889
C 0.2410 1.1928 0.7679

C=C[C@@H](CC#N)OC/C=C/B(O)O, C8H12BNO3

Frequencies (harmonic, cm-1): 38, 60, 62, 83, 90, 124, 146, 165, 192, 211, 275, 298, 353, 371, 410, 412, 467, 503, 548, 570, 625, 662, 685, 694, 796, 833, 872, 935, 945, 951, 960, 1018, 1022, 1036, 1042, 1070, 1087, 1100, 1131, 1168, 1239, 1246, 1294, 1305, 1318, 1329, 1355, 1374, 1390, 1415, 1436, 1465, 1468, 1498, 1693, 1698, 2299, 3017, 3030, 3070, 3081, 3123, 3144, 3149, 3158, 3184, 3240, 3788, 3855
Zero-point energy: 5.435 eV
Entropy at 298.15 K (vibrations below 60 cm^-1 counted as 60): 499.5 J/(mol K)
Rotational constants (GHz): 1.136, 0.479, 0.381

25
C=C[C@@H](CC#N)OC/C=C/B(O)O
C -1.6893 1.0743 2.8465
H -2.1870 0.1673 2.5283
B 0.6352 -2.3333 -2.1500
C 1.1267 -1.4770 0.2299
H 0.4950 -4.2007 -2.6144
O 1.0005 0.9115 0.6767
N -0.5764 1.1117 -2.7474
H -0.2900 2.5786 2.3945
H 1.1190 -0.2381 -1.4109
C -0.3965 1.1611 0.7166
C 1.3419 -0.3594 1.2152
H 0.0336 3.0122 -0.2866
H 1.0477 -2.4787 0.6400
C -0.6881 2.1999 -0.3694
H -1.9489 1.4692 3.8177
C -0.6132 1.6201 -1.7102
C -0.7953 1.6770 2.0657
H -0.0631 -1.0204 -3.4156
H 0.7717 -0.5434 2.1313
H -0.9496 0.2432 0.4933
H 2.3930 -0.2933 1.4976
H -1.6870 2.6120 -0.2307
C 1.0180 -1.2654 -1.0849
O 0.8107 -3.6600 -1.8872
O 0.0914 -1.9684 -3.3460

C=C[C@@H](CC#N)OC/C=C/C#N, C9H10N2O

Frequencies (harmonic, cm-1): 24, 54, 64, 70, 106, 132, 140, 191, 216, 253, 306, 328, 370, 388, 464, 471, 528, 543, 641, 738, 792, 852, 924, 960, 964, 978, 981, 1016, 1038, 1044, 1080, 1116, 1156, 1174, 1244, 1271, 1288, 1306, 1316, 1322, 1354, 1374, 1434, 1467, 1481, 1507, 1695, 1700, 2279, 2304, 2984, 3008, 3023, 3071, 3124, 3147, 3156, 3183, 3217, 3244
Zero-point energy: 4.687 eV
Entropy at 298.15 K (vibrations below 60 cm^-1 counted as 60): 480.4 J/(mol K)
Rotational constants (GHz): 2.219, 0.350, 0.314

22
C=C[C@@H](CC#N)OC/C=C/C#N
C 2.6114 -0.8246 -2.1449
C 0.1659 -1.7764 -0.6907
O 0.0005 0.5270 0.0147
H 1.6454 -0.6724 0.3747
C 1.5696 0.0695 -1.6467
H -1.0482 -0.6765 1.3326
C -0.5417 0.2945 1.2940
H 1.3241 -3.0313 0.5399
H -0.6568 -1.6999 -1.3938
H 0.2583 0.2686 2.0452
H -1.9738 1.3015 2.6141
H 0.8242 0.2255 -2.4263
C -1.8215 2.3783 0.8188
H -1.3686 2.4619 -0.1574
H -0.0265 -3.8554 -0.4134
C -1.5103 1.3709 1.6384
H 2.0110 1.0349 -1.4048
C -2.7646 3.3847 1.1948
C 0.8901 -0.4981 -0.4007
C 0.5000 -2.9484 -0.1566
N -3.5269 4.2079 1.4828
N 3.4385 -1.5422 -2.5146

C=C[C@@H](CC#N)OC/C=C\C#N, C9H10N2O

Frequencies (harmonic, cm-1): 25, 50, 68, 81, 103, 146, 152, 222, 255, 288, 343, 367, 380, 395, 418, 478, 561, 609, 666, 693, 768, 840, 915, 942, 949, 975, 979, 1006, 1016, 1044, 1081, 1117, 1128, 1171, 1235, 1256, 1296, 1310, 1322, 1361, 1380, 1397, 1430, 1468, 1472, 1509, 1673, 1694, 2272, 2301, 3028, 3041, 3071, 3112, 3125, 3144, 3158, 3186, 3209, 3241
Zero-point energy: 4.707 eV
Entropy at 298.15 K (vibrations below 60 cm^-1 counted as 60): 470.0 J/(mol K)
Rotational constants (GHz): 1.129, 0.718, 0.544

22
C=C[C@@H](CC#N)OC/C=C\C#N
H 0.5148 0.3991 0.5050
H 0.3880 2.4514 -1.7415
C -0.4259 2.8574 0.1409
H 2.2364 -1.2312 0.2543
C 1.4889 -0.0600 -1.3327
H 1.5409 0.1746 -2.3904
C -1.8921 -0.6254 0.8828
H -1.8026 -0.9269 2.9734
C -1.3661 -0.8757 -0.4967
O -0.8610 0.3329 -1.0455
H 3.0352 -1.4877 -1.3913
C 0.4348 0.6627 -0.5545
N 0.6487 -2.7571 1.9732
H -2.7069 0.0819 0.9670
C 0.5566 2.1758 -0.7007
N -1.2010 3.3632 0.8333
H 1.5569 2.5000 -0.4173
C 2.2977 -0.9707 -0.7947
C -0.2760 -2.0587 1.9845
H -2.1750 -1.1876 -1.1544
C -1.3936 -1.1639 2.0021
H -0.5984 -1.6539 -0.4969